Calculated positions (Å), relaxed molecules. Atoms in the order of the SMILES, hydrogens last

| atom | x (Å) | y (Å) | z (Å) |
| --- | --- | --- | --- |
| O1 | 0.192 | -0.502 | 3.466 |
| C2 | -0.166 | -1.317 | 2.656 |
| O3 | -0.920 | -2.384 | 2.961 |
| C4 | 0.188 | -1.297 | 1.201 |
| C5 | 1.587 | -1.908 | 0.900 |
| O6 | 2.108 | -2.971 | 1.080 |
| N7 | 2.005 | -0.731 | 0.353 |
| C8 | 0.787 | 0.029 | 0.662 |
| C9 | 0.091 | 0.663 | -0.505 |
| C10 | -0.647 | 1.830 | -0.312 |
| C11 | -1.345 | 2.414 | -1.362 |
| C12 | -1.285 | 1.813 | -2.606 |
| F13 | -1.949 | 2.373 | -3.628 |
| C14 | -0.558 | 0.659 | -2.835 |
| C15 | 0.130 | 0.086 | -1.773 |
| H16 | -1.056 | -2.364 | 3.918 |
| H17 | -0.600 | -1.729 | 0.590 |
| H18 | 2.929 | -0.429 | 0.088 |
| H19 | 0.930 | 0.745 | 1.470 |
| H20 | -0.675 | 2.288 | 0.667 |
| H21 | -1.920 | 3.319 | -1.231 |
| H22 | -0.535 | 0.228 | -3.825 |
| H23 | 0.709 | -0.814 | -1.934 |

Bonds of each atom but hydrogen, with their lengths:
O1: C2 1.204
C2: O1 1.204, O3 1.342, C4 1.498
O3: C2 1.342, H16 0.967
C4: C2 1.498, C5 1.556, C8 1.552, H17 1.087
C5: C4 1.556, O6 1.197, N7 1.364
O6: C5 1.197
N7: C5 1.364, C8 1.469, H18 1.008
C8: C4 1.552, N7 1.469, C9 1.499, H19 1.089
C9: C8 1.499, C10 1.394, C15 1.394
C10: C9 1.394, C11 1.390, H20 1.081
C11: C10 1.390, C12 1.383, H21 1.080
C12: C11 1.383, F13 1.341, C14 1.383
F13: C12 1.341
C14: C12 1.383, C15 1.389, H22 1.080
C15: C9 1.394, C14 1.389, H23 1.082

Double bonds: O1=C2, C5=O6
Aromatic bonds: C9:C10, C9:C15, C10:C11, C11:C12, C12:C14, C14:C15

SMILES: O=C(O)[C@@H]1C(=O)N[C@H]1c1ccc(F)cc1


| atom | x (Å) | y (Å) | z (Å) |
| --- | --- | --- | --- |
| O1 | -2.451 | -0.067 | -0.021 |
| C2 | -1.665 | -0.085 | 0.890 |
| O3 | -1.741 | 0.714 | 1.966 |
| N4 | -0.608 | -0.988 | 1.031 |
| C5 | 0.427 | -0.873 | 0.293 |
| C6 | 0.664 | 0.177 | -0.689 |
| C7 | 1.780 | 0.290 | -1.416 |
| Cl8 | 3.121 | -0.779 | -1.306 |
| H9 | -2.529 | 1.256 | 1.838 |
| H10 | 1.197 | -1.627 | 0.411 |
| H11 | -0.114 | 0.909 | -0.859 |
| H12 | 1.920 | 1.077 | -2.139 |

Bonds of each atom but hydrogen, with their lengths:
O1: C2 1.203
C2: O1 1.203, O3 1.342, N4 1.397
O3: C2 1.342, H9 0.965
N4: C2 1.397, C5 1.276
C5: N4 1.276, C6 1.457, H10 1.084
C6: C5 1.457, C7 1.337, H11 1.082
C7: C6 1.337, Cl8 1.718, H12 1.078
Cl8: C7 1.718

Double bonds: O1=C2, N4=C5, C6=C7

N4=C5 Z: C2 and C6 on the same side
C6=C7 Z: C5 and Cl8 on the same side

SMILES: O=C(O)/N=C\C=C/Cl


| atom | x (Å) | y (Å) | z (Å) |
| --- | --- | --- | --- |
| N1 | 1.448 | -3.302 | -1.706 |
| C2 | 1.288 | -2.103 | -1.006 |
| C3 | 1.450 | -2.067 | 0.383 |
| C4 | 1.232 | -0.892 | 1.084 |
| C5 | 0.851 | 0.281 | 0.431 |
| C6 | 0.605 | 1.547 | 1.193 |
| S7 | -0.902 | 1.500 | 2.218 |
| C8 | -2.159 | 1.124 | 0.982 |
| C9 | -2.609 | 2.305 | 0.160 |
| F10 | -1.572 | 2.752 | -0.654 |
| C11 | 0.686 | 0.237 | -0.951 |
| C12 | 0.901 | -0.938 | -1.665 |
| H13 | 2.073 | -3.956 | -1.264 |
| H14 | 1.679 | -3.182 | -2.678 |
| H15 | 1.744 | -2.965 | 0.910 |
| H16 | 1.351 | -0.885 | 2.161 |
| H17 | 0.554 | 2.400 | 0.522 |
| H18 | 1.397 | 1.728 | 1.919 |
| H19 | -1.804 | 0.320 | 0.338 |
| H20 | -3.017 | 0.748 | 1.542 |
| H21 | -2.906 | 3.138 | 0.794 |
| H22 | -3.434 | 2.026 | -0.497 |
| H23 | 0.382 | 1.132 | -1.477 |
| H24 | 0.764 | -0.950 | -2.738 |

Bonds of each atom but hydrogen, with their lengths:
N1: C2 1.398, H13 1.007, H14 1.006
C2: N1 1.398, C3 1.399, C12 1.393
C3: C2 1.399, C4 1.385, H15 1.082
C4: C3 1.385, C5 1.396, H16 1.084
C5: C4 1.396, C6 1.498, C11 1.393
C6: C5 1.498, S7 1.823, H17 1.086, H18 1.090
S7: C6 1.823, C8 1.803
C8: S7 1.803, C9 1.508, H19 1.090, H20 1.091
C9: C8 1.508, F10 1.392, H21 1.088, H22 1.091
F10: C9 1.392
C11: C5 1.393, C12 1.392, H23 1.082
C12: C2 1.393, C11 1.392, H24 1.082

Aromatic bonds: C2:C3, C2:C12, C3:C4, C4:C5, C5:C11, C11:C12

SMILES: Nc1ccc(CSCCF)cc1